Vibrations, calculated (gas phase, harmonic)

N[C@@H]1SCS[C@H]1C(F)(F)F, C4H6F3NS2

Vibrational wavenumbers, cm⁻¹: 44, 91, 149, 164, 203, 279, 285, 334, 352, 403, 437, 528, 560, 623, 670, 704, 717, 759, 817, 883, 890, 904, 1010, 1099, 1108, 1149, 1192, 1210, 1221, 1231, 1268, 1303, 1367, 1420, 1479, 1662, 3085, 3102, 3104, 3148, 3496, 3588
Zero-point energy: 68.7 kcal/mol
Entropy at 298.15 K (vibrations below 60 cm^-1 counted as 60): 411.6 J/(mol K)
Rotational constants (GHz): 1.396, 0.846, 0.776

COCCCCCC(C)=O, C8H16O2

Vibrational wavenumbers, cm⁻¹: 18, 28, 68, 84, 93, 108, 114, 193, 217, 255, 299, 314, 372, 460, 472, 547, 600, 722, 767, 834, 852, 905, 949, 958, 1006, 1012, 1075, 1098, 1132, 1137, 1170, 1182, 1185, 1193, 1235, 1254, 1291, 1299, 1330, 1338, 1380, 1394, 1401, 1418, 1431, 1459, 1475, 1481, 1482, 1487, 1492, 1500, 1506, 1514, 1534, 1774, 2980, 2992, 3011, 3017, 3027, 3036, 3043, 3044, 3046, 3052, 3074, 3086, 3101, 3114, 3137, 3162
Zero-point energy: 145.6 kcal/mol
Entropy at 298.15 K (vibrations below 60 cm^-1 counted as 60): 473.2 J/(mol K)
Rotational constants (GHz): 2.427, 0.477, 0.443

CC(=O)c1ncc(CCO)nc1NO, C8H11N3O3

Vibrational wavenumbers, cm⁻¹: 35, 74, 76, 111, 117, 150, 166, 194, 200, 244, 315, 331, 366, 377, 390, 428, 461, 499, 539, 565, 593, 602, 640, 685, 720, 791, 809, 879, 886, 934, 969, 1046, 1049, 1068, 1077, 1101, 1112, 1191, 1219, 1225, 1267, 1296, 1318, 1351, 1373, 1393, 1410, 1444, 1466, 1475, 1476, 1481, 1502, 1523, 1555, 1585, 1623, 1718, 3004, 3056, 3061, 3104, 3112, 3135, 3173, 3197, 3574, 3632, 3778
Zero-point energy: 123.4 kcal/mol
Entropy at 298.15 K (vibrations below 60 cm^-1 counted as 60): 487.4 J/(mol K)
Rotational constants (GHz): 1.180, 0.461, 0.347

O=C(O)CNC(=O)NO, C3H6N2O4

Vibrational wavenumbers, cm⁻¹: 34, 62, 108, 147, 196, 266, 277, 373, 446, 514, 544, 572, 625, 637, 652, 727, 820, 908, 1015, 1028, 1083, 1174, 1212, 1253, 1265, 1336, 1395, 1437, 1450, 1501, 1568, 1772, 1823, 3056, 3092, 3561, 3626, 3774, 3816
Zero-point energy: 70.3 kcal/mol
Entropy at 298.15 K (vibrations below 60 cm^-1 counted as 60): 402.3 J/(mol K)
Rotational constants (GHz): 3.328, 0.858, 0.689

CC(=O)[C@@H](C#N)NC(=O)c1ccccc1, C11H10N2O2

Vibrational wavenumbers, cm⁻¹: 20, 37, 44, 63, 80, 106, 129, 167, 210, 254, 298, 318, 394, 410, 423, 426, 500, 534, 555, 596, 625, 653, 682, 701, 720, 798, 813, 864, 915, 950, 968, 978, 997, 1014, 1018, 1048, 1059, 1101, 1125, 1176, 1183, 1199, 1214, 1266, 1310, 1333, 1354, 1365, 1407, 1473, 1481, 1484, 1510, 1540, 1631, 1653, 1738, 1791, 2291, 3036, 3051, 3124, 3174, 3184, 3190, 3200, 3209, 3215, 3592
Zero-point energy: 120.0 kcal/mol
Entropy at 298.15 K (vibrations below 60 cm^-1 counted as 60): 504.5 J/(mol K)
Rotational constants (GHz): 1.330, 0.299, 0.277